Conformers (calculated, isolated molecules, atoms numbered as in the SMILES, hydrogens last, from a machine-learned potential, ±0.1 kcal/mol):

C[S@@](=O)C1=C[C@H]([SiH3])C1:

| conformer | shape | energy above the lowest (kcal/mol) |
| --- | --- | --- |
| 1 | C1-S2-C4-C5 -124° | 0.00 |
| 2 | C1-S2-C4-C5 57° | 1.65 |

18
C[S@@](=O)C1=C[C@H]([SiH3])C1 conformer 1, 0.00 kcal/mol
C 1.56 0.94 -2.49
S 0.48 -0.47 -2.25
O 1.32 -1.69 -2.35
C 0.21 -0.20 -0.53
C 0.42 -1.01 0.51
C -0.23 -0.07 1.51
Si -1.81 -0.70 2.28
C -0.45 0.90 0.28
H 1.85 0.94 -3.54
H 2.43 0.83 -1.85
H 1.01 1.86 -2.26
H 0.86 -1.99 0.60
H 0.44 0.33 2.26
H -1.54 -1.86 3.16
H -2.73 -1.11 1.20
H -2.45 0.36 3.09
H 0.11 1.83 0.35
H -1.49 1.11 0.03

18
C[S@@](=O)C1=C[C@H]([SiH3])C1 conformer 2, 1.65 kcal/mol
C -2.01 -1.88 -0.72
S -2.22 -0.14 -1.12
O -3.11 0.45 -0.10
C -0.57 0.35 -0.68
C 0.68 0.01 -1.03
C 1.32 1.02 -0.10
Si 2.28 0.30 1.33
C -0.15 1.44 0.27
H -1.21 -2.29 -1.34
H -1.76 -1.96 0.34
H -2.95 -2.38 -0.93
H 1.10 -0.73 -1.71
H 1.88 1.80 -0.61
H 3.51 -0.37 0.85
H 1.43 -0.70 2.01
H 2.66 1.36 2.29
H -0.42 2.45 -0.04
H -0.46 1.29 1.30

C[S@@](=O)[C@@H]1C=C(C(F)F)C1:

| conformer | shape | energy above the lowest (kcal/mol) |
| --- | --- | --- |
| 1 | C1-S2-C4-C5 -66°; C5-C6-C7-F8 127° | 0.00 |
| 2 | C1-S2-C4-C5 176°; C5-C6-C7-F8 -124° | 0.08 |
| 3 | C1-S2-C4-C5 42°; C5-C6-C7-F8 -120° | 1.22 |
| 4 | C1-S2-C4-C5 41°; C5-C6-C7-F8 -124° | 1.24 |

18
C[S@@](=O)[C@@H]1C=C(C(F)F)C1 conformer 1, 0.00 kcal/mol
C 0.18 -1.77 -2.32
S -1.08 -1.46 -1.08
O -0.70 -2.25 0.12
C -0.60 0.26 -0.74
C 0.75 0.47 -0.10
C 0.22 0.87 1.06
C 0.80 1.28 2.36
F 0.31 2.50 2.73
F 2.15 1.40 2.24
C -1.22 0.75 0.61
H 1.16 -1.64 -1.86
H 0.04 -1.09 -3.16
H 0.06 -2.80 -2.64
H -0.84 0.85 -1.63
H 1.76 0.32 -0.44
H 0.59 0.58 3.17
H -1.77 1.69 0.54
H -1.81 -0.00 1.13

18
C[S@@](=O)[C@@H]1C=C(C(F)F)C1 conformer 2, 0.08 kcal/mol
C 1.18 -2.39 1.22
S 0.11 -1.04 1.72
O 0.64 -0.52 2.99
C 0.64 0.10 0.43
C -0.12 1.40 0.44
C -0.69 1.18 -0.75
C -1.64 1.94 -1.58
F -2.73 1.18 -1.86
F -1.07 2.26 -2.78
C -0.02 -0.16 -0.97
H 2.21 -2.06 1.31
H 0.99 -3.21 1.90
H 0.94 -2.69 0.20
H 1.73 0.17 0.46
H -0.18 2.19 1.18
H -1.98 2.87 -1.11
H 0.69 -0.21 -1.79
H -0.69 -1.02 -1.00

18
C[S@@](=O)[C@@H]1C=C(C(F)F)C1 conformer 3, 1.22 kcal/mol
C 1.30 1.21 -1.40
S 1.65 1.68 0.30
O 0.96 2.97 0.54
C 0.66 0.42 1.15
C 0.68 -0.99 0.61
C -0.62 -0.98 0.32
C -1.53 -1.99 -0.27
F -2.07 -1.51 -1.43
F -2.56 -2.24 0.57
C -0.87 0.43 0.81
H 1.71 2.02 -2.00
H 0.23 1.12 -1.57
H 1.81 0.28 -1.63
H 0.89 0.55 2.20
H 1.47 -1.72 0.52
H -1.03 -2.94 -0.50
H -1.51 0.50 1.69
H -1.18 1.16 0.08

18
C[S@@](=O)[C@@H]1C=C(C(F)F)C1 conformer 4, 1.24 kcal/mol
C 1.36 -1.78 0.16
S 1.07 -1.41 -1.57
O 0.08 -2.40 -2.06
C 0.15 0.14 -1.38
C 0.63 1.13 -0.35
C -0.50 1.04 0.37
C -0.96 1.68 1.62
F -1.30 0.73 2.53
F 0.03 2.43 2.15
C -1.17 0.04 -0.56
H 1.79 -2.78 0.17
H 0.43 -1.76 0.72
H 2.08 -1.06 0.57
H 0.03 0.51 -2.40
H 1.53 1.71 -0.24
H -1.83 2.33 1.49
H -2.04 0.41 -1.09
H -1.39 -0.94 -0.15

C[S@@](=O)[C@H]1C=C(C2CC2)C1:

| conformer | shape | energy above the lowest (kcal/mol) |
| --- | --- | --- |
| 1 | C1-S2-C4-C5 73°; C5-C6-C7-C8 -145° | 0.00 |
| 2 | C1-S2-C4-C5 74°; C5-C6-C7-C8 -1° | 1.13 |
| 3 | C1-S2-C4-C5 -39°; C5-C6-C7-C8 7° | 2.07 |
| 4 | C1-S2-C4-C5 -40°; C5-C6-C7-C8 -73° | 2.16 |

C[S@@](=O)[C@@H]1C=C(CF)C1:

| conformer | shape | energy above the lowest (kcal/mol) |
| --- | --- | --- |
| 1 | C1-S2-C4-C5 177°; C5-C6-C7-F8 126° | 0.00 |
| 2 | C1-S2-C4-C5 176°; C5-C6-C7-F8 -131° | 0.21 |
| 3 | C1-S2-C4-C5 42°; C5-C6-C7-F8 -125° | 1.00 |

18
C[S@@](=O)[C@@H]1C=C(CF)C1 conformer 1, 0.00 kcal/mol
C -2.09 1.08 1.74
S -0.92 -0.28 1.75
O -1.68 -1.49 2.12
C -0.70 -0.33 -0.04
C 0.32 -1.36 -0.47
C 1.19 -0.44 -0.91
C 2.55 -0.50 -1.50
F 2.57 0.19 -2.71
C 0.31 0.74 -0.56
H -2.36 1.28 2.78
H -2.97 0.78 1.18
H -1.63 1.97 1.31
H -1.68 -0.38 -0.51
H 0.32 -2.44 -0.41
H 3.28 -0.03 -0.85
H 2.84 -1.53 -1.70
H -0.06 1.33 -1.41
H 0.70 1.41 0.20

18
C[S@@](=O)[C@@H]1C=C(CF)C1 conformer 2, 0.21 kcal/mol
C -1.65 2.28 0.82
S -1.90 0.57 0.30
O -2.96 0.59 -0.73
C -0.33 0.41 -0.57
C -0.10 -0.98 -1.10
C 0.96 -1.20 -0.31
C 1.91 -2.33 -0.13
F 2.02 -2.64 1.22
C 0.90 0.15 0.37
H -0.77 2.34 1.46
H -1.54 2.89 -0.07
H -2.54 2.58 1.37
H -0.25 1.23 -1.28
H -0.62 -1.56 -1.85
H 1.56 -3.22 -0.65
H 2.91 -2.07 -0.48
H 0.66 0.13 1.43
H 1.74 0.82 0.19

18
C[S@@](=O)[C@@H]1C=C(CF)C1 conformer 3, 1.00 kcal/mol
C -0.94 0.86 1.87
S 0.62 0.08 2.29
O 0.29 -1.23 2.91
C 1.20 -0.30 0.62
C 1.02 0.74 -0.46
C 0.22 -0.04 -1.20
C -0.46 0.14 -2.51
F -1.82 -0.09 -2.36
C 0.27 -1.21 -0.24
H -1.46 0.99 2.81
H -1.53 0.23 1.20
H -0.75 1.83 1.41
H 2.21 -0.69 0.76
H 1.43 1.74 -0.58
H -0.32 1.15 -2.89
H -0.09 -0.58 -3.24
H 0.77 -2.10 -0.62
H -0.66 -1.50 0.23